**Conformers (computed, gas phase, atoms numbered as in the SMILES, hydrogens last, from a machine-learned potential, ±0.4 kJ/mol)**

**O=C(O)COC(=O)c1cccc(CO)c1**

conformer  shape                                                                                   ΔE (kJ/mol)
1          O1-C2-O3-H16 0°; O1-C2-C4-O5 -4°; C2-C4-O5-C6 -74°; C4-O5-C6-O7 -5°; O5-C6-C8-C9 -5°    0.0
2          O1-C2-O3-H16 -1°; O1-C2-C4-O5 5°; C2-C4-O5-C6 74°; C4-O5-C6-O7 4°; O5-C6-C8-C9 -179°    1.2
3          O1-C2-O3-H16 0°; O1-C2-C4-O5 -4°; C2-C4-O5-C6 -75°; C4-O5-C6-O7 -4°; O5-C6-C8-C9 -4°    2.9
4          O1-C2-O3-H16 -2°; O1-C2-C4-O5 170°; C2-C4-O5-C6 -71°; C4-O5-C6-O7 -2°; O5-C6-C8-C9 -3°  3.2
5          O1-C2-O3-H16 -1°; O1-C2-C4-O5 5°; C2-C4-O5-C6 74°; C4-O5-C6-O7 4°; O5-C6-C8-C9 -177°    3.5

**C[Si](C)(C)c1[nH]c(C(=O)OC(=O)N[C@@H]2CCc3n[nH]cc32)nc1O**

conformer  shape                                                                                                                                 ΔE (kJ/mol)
1          C1-Si2-C5-N6 2°; N6-C7-C8-O9 -179°; C7-C8-O10-C11 -179°; C8-O10-C11-O12 178°; O10-C11-N13-C14 178°; hydrogen bond N13-H···O9 1.88 Å   0.0
2          C1-Si2-C5-N6 -123°; N6-C7-C8-O9 -1°; C7-C8-O10-C11 -164°; C8-O10-C11-O12 55°; O10-C11-N13-C14 -176°                                   3.8
3          C1-Si2-C5-N6 122°; N6-C7-C8-O9 2°; C7-C8-O10-C11 165°; C8-O10-C11-O12 -57°; O10-C11-N13-C14 174°                                      4.6
4          C1-Si2-C5-N6 -5°; N6-C7-C8-O9 -180°; C7-C8-O10-C11 -177°; C8-O10-C11-O12 174°; O10-C11-N13-C14 175°; hydrogen bond N13-H···O9 1.86 Å  5.0

**CC(=O)C/C=C/[C@@H]1C[C@@H]1c1ccc([N+](=O)[O-])cc1**

conformer  shape                                                                                             ΔE (kJ/mol)
1          C1-C2-C4-C5 170°; C2-C4-C5-C6 -117°; C5-C6-C7-C8 -25°; C8-C9-C10-C11 -13°; C12-C13-N14-O15 -3°    0.0
2          C1-C2-C4-C5 -179°; C2-C4-C5-C6 105°; C5-C6-C7-C8 -168°; C8-C9-C10-C11 46°; C12-C13-N14-O15 -179°  4.3
3          C1-C2-C4-C5 -175°; C2-C4-C5-C6 116°; C5-C6-C7-C8 -158°; C8-C9-C10-C11 -137°; C12-C13-N14-O15 1°   4.9
4          C1-C2-C4-C5 82°; C2-C4-C5-C6 104°; C5-C6-C7-C8 123°; C8-C9-C10-C11 -18°; C12-C13-N14-O15 178°     6.2
5          C1-C2-C4-C5 85°; C2-C4-C5-C6 -117°; C5-C6-C7-C8 -151°; C8-C9-C10-C11 34°; C12-C13-N14-O15 -2°     6.6

**CC(=O)C/C=C\[C@@H]1C[C@@H]1c1ccc([N+](=O)[O-])cc1**

conformer  shape                                                                                             ΔE (kJ/mol)
1          C1-C2-C4-C5 179°; C2-C4-C5-C6 -124°; C5-C6-C7-C8 137°; C8-C9-C10-C11 162°; C12-C13-N14-O15 -175°  0.0
2          C1-C2-C4-C5 -162°; C2-C4-C5-C6 -77°; C5-C6-C7-C8 -157°; C8-C9-C10-C11 41°; C12-C13-N14-O15 178°   1.4
3          C1-C2-C4-C5 86°; C2-C4-C5-C6 108°; C5-C6-C7-C8 -45°; C8-C9-C10-C11 -10°; C12-C13-N14-O15 179°     2.8
4          C1-C2-C4-C5 57°; C2-C4-C5-C6 100°; C5-C6-C7-C8 -34°; C8-C9-C10-C11 14°; C12-C13-N14-O15 -179°     4.0

**N#C[C@@H](CC1CCC1)Oc1ccccc1**

conformer  shape                                                                      ΔE (kJ/mol)
1          C2-C3-C4-C5 -173°; C3-C4-C5-C6 170°; C2-C3-O9-C10 75°; C3-O9-C10-C11 172°  0.0
2          C2-C3-C4-C5 -175°; C3-C4-C5-C6 168°; C2-C3-O9-C10 76°; C3-O9-C10-C11 170°  0.1
3          C2-C3-C4-C5 -62°; C3-C4-C5-C6 -66°; C2-C3-O9-C10 75°; C3-O9-C10-C11 171°   0.6
4          C2-C3-C4-C5 59°; C3-C4-C5-C6 178°; C2-C3-O9-C10 73°; C3-O9-C10-C11 -7°     2.0
5          C2-C3-C4-C5 62°; C3-C4-C5-C6 -76°; C2-C3-O9-C10 73°; C3-O9-C10-C11 -6°     2.3

**CN(C)[C@H]1C=C[C@@H](Oc2ccccc2)C=C1**

conformer  shape                                                    ΔE (kJ/mol)
1          C1-N2-C4-C5 164°; C6-C7-O8-C9 -77°; C7-O8-C9-C10 -2°     0.0
2          C1-N2-C4-C5 164°; C6-C7-O8-C9 -160°; C7-O8-C9-C10 -179°  0.0
3          C1-N2-C4-C5 -72°; C6-C7-O8-C9 62°; C7-O8-C9-C10 90°      1.5
4          C1-N2-C4-C5 68°; C6-C7-O8-C9 66°; C7-O8-C9-C10 -3°       3.2